Computed conformers (isolated molecules, atoms numbered as in the SMILES, hydrogens last, ±0.004 eV)

S[C@@H]1CCCC[C@@H]1Cc1ccccc1

| conformer | shape | relative energy (eV) |
| --- | --- | --- |
| 1 | H15-S1-C2-C3 61°; C6-C7-C8-C9 174°; C7-C8-C9-C10 104°; S1 on C2 axial; C8 on C7 equatorial | 0.000 |
| 2 | H15-S1-C2-C3 -162°; C6-C7-C8-C9 67°; C7-C8-C9-C10 -102°; S1 on C2 axial; C8 on C7 equatorial | 0.037 |
| 3 | H15-S1-C2-C3 -65°; C6-C7-C8-C9 61°; C7-C8-C9-C10 72°; S1 on C2 equatorial; C8 on C7 axial | 0.071 |
| 4 | H15-S1-C2-C3 -176°; C6-C7-C8-C9 62°; C7-C8-C9-C10 71°; S1 on C2 equatorial; C8 on C7 axial | 0.072 |
| 5 | H15-S1-C2-C3 170°; C6-C7-C8-C9 137°; C7-C8-C9-C10 123°; S1 on C2 equatorial; C8 on C7 axial | 0.163 |

S[C@@H]1CCCC[C@H]1Cl

| conformer | shape | relative energy (eV) |
| --- | --- | --- |
| 1 | H9-S1-C2-C3 179°; S1 on C2 equatorial; Cl8 on C7 equatorial | 0.000 |
| 2 | H9-S1-C2-C3 -168°; S1 on C2 axial; Cl8 on C7 axial | 0.040 |
| 3 | H9-S1-C2-C3 57°; S1 on C2 axial; Cl8 on C7 axial | 0.045 |
| 4 | H9-S1-C2-C3 -34°; S1 on C2 equatorial; Cl8 on C7 equatorial | 0.064 |
| 5 | H9-S1-C2-C3 47°; S1 on C2 equatorial; Cl8 on C7 equatorial | 0.070 |

S[C@@H]1CCCC[C@H]1S

| conformer | shape | relative energy (eV) |
| --- | --- | --- |
| 1 | H9-S1-C2-C3 177°; C6-C7-S8-H20 56°; S1 on C2 equatorial; S8 on C7 equatorial | 0.000 |
| 2 | H9-S1-C2-C3 -64°; C6-C7-S8-H20 177°; S1 on C2 equatorial; S8 on C7 equatorial | 0.051 |
| 3 | H9-S1-C2-C3 -30°; C6-C7-S8-H20 64°; S1 on C2 equatorial; S8 on C7 equatorial | 0.058 |
| 4 | H9-S1-C2-C3 59°; C6-C7-S8-H20 58°; S1 on C2 axial; S8 on C7 axial | 0.090 |
| 5 | H9-S1-C2-C3 -61°; C6-C7-S8-H20 -168°; S1 on C2 axial; S8 on C7 axial | 0.102 |